Distorted molecules: computed positions (Å), displacements from the relaxed shape (Å), forces (eV/Å, ±0.009) and work on the way back, half of force times distance (eV); atoms in the order of the SMILES, hydrogens last

CC(=O)OCC(=O)O

atom x y z dx dy dz Fx Fy Fz work
C1 0.119 -0.180 -2.587 0.031 -0.096 -0.093 -4.498 7.192 2.408 0.527
C2 0.313 0.254 -1.017 -0.127 0.043 0.054 3.275 0.482 -1.854 0.248
O3 0.832 1.329 -0.584 -0.057 0.089 0.060 -2.596 -3.970 -1.307 0.142
O4 0.165 -0.916 -0.320 -0.030 -0.051 -0.037 0.374 3.427 2.023 0.130
C5 0.430 -0.553 1.179 0.010 0.084 0.087 2.606 -3.965 -4.570 0.352
C6 -0.557 0.333 1.634 0.109 0.101 -0.047 -5.627 0.550 1.629 0.317
O7 -1.625 0.545 1.108 0.028 -0.057 -0.005 0.509 0.328 -1.516 -0.002
O8 -0.476 0.595 2.910 -0.094 0.080 -0.056 7.833 -2.581 -0.511 0.457
H9 -1.030 -0.444 -2.576 -0.074 -0.058 -0.025 2.238 0.507 -0.552 0.091
H10 0.301 0.911 -3.170 0.043 0.110 -0.073 -0.509 -3.385 1.215 0.241
H11 0.662 -0.962 -2.900 -0.035 -0.053 -0.043 2.204 -2.585 -0.829 -0.048
H12 1.461 -0.299 1.243 0.076 -0.132 -0.026 0.595 0.994 0.135 0.045
H13 0.450 -1.609 1.419 0.057 0.001 -0.157 -0.907 0.121 1.570 0.149
H14 -1.147 0.962 3.320 -0.038 -0.095 0.022 -5.497 2.884 2.158 0.009

Sum of the work: 2.659 eV. Energy above the relaxed shape: 2.788 eV

COO[C@@H]1CCC[C@H]1[N+](=O)[O-]

atom x y z dx dy dz Fx Fy Fz work
C1 -0.613 -0.791 3.130 -0.141 -0.041 -0.053 6.440 -4.347 -0.350 0.356
O2 -0.021 0.154 2.384 0.032 -0.074 0.133 0.544 1.024 -2.961 0.226
O3 0.826 -0.626 1.278 0.165 -0.122 0.059 -2.708 1.410 -0.462 0.323
C4 -0.063 -0.544 0.123 0.100 -0.068 0.059 -3.635 1.062 -0.028 0.219
C5 0.584 -1.190 -1.068 -0.029 0.036 -0.059 -0.569 -5.872 1.793 0.150
C6 1.426 -0.113 -1.637 -0.117 0.049 -0.050 7.557 -6.543 5.370 0.737
C7 0.622 0.876 -1.713 -0.010 -0.188 -0.022 9.511 13.551 12.785 1.462
C8 -0.269 1.023 -0.629 0.005 0.048 -0.178 -1.445 -0.638 11.851 1.074
N9 -1.746 1.238 -0.771 -0.060 -0.050 0.052 1.816 1.091 -3.693 0.178
O10 -2.250 0.359 -1.662 0.012 -0.113 -0.130 0.099 3.616 3.542 0.434
O11 -2.061 2.426 -0.352 0.111 0.098 0.061 -1.308 -4.190 -1.510 0.324
H12 -1.156 -1.605 2.690 0.005 -0.143 -0.036 -0.778 0.241 -0.288 0.014
H13 -0.773 -0.414 4.045 0.212 -0.224 0.083 -1.613 1.444 3.024 0.207
H14 0.626 -1.432 3.527 0.241 -0.157 -0.074 -3.425 0.716 -0.552 0.448
H15 -1.248 -0.903 0.349 -0.110 0.004 0.058 3.490 0.581 -0.208 0.197
H16 1.282 -2.101 -0.506 0.158 -0.008 0.091 -1.987 1.998 -2.266 0.268
H17 -0.395 -1.666 -1.793 -0.300 -0.104 -0.026 3.327 1.466 1.944 0.601
H18 2.370 0.111 -0.913 0.004 0.082 -0.014 -2.192 -0.713 -1.333 0.024
H19 1.829 -0.324 -2.498 -0.136 0.118 0.053 2.321 -1.517 -4.634 0.370
H20 1.122 2.080 -1.807 -0.048 0.072 -0.078 -0.830 -3.307 -0.002 0.099
H21 0.057 0.942 -2.281 0.043 -0.040 0.303 -15.037 0.781 -18.059 3.075
H22 -0.136 1.760 0.515 -0.119 0.084 0.182 0.423 -1.854 -3.964 0.464

Sum of the work: 11.249 eV. Energy above the relaxed shape: 11.609 eV

COC(=O)C[C@@H](Br)c1cccs1

atom x y z dx dy dz Fx Fy Fz work
C1 -1.433 0.155 3.077 0.055 0.058 -0.018 -3.302 -4.678 4.446 0.266
O2 -0.323 0.522 2.489 -0.034 0.015 0.064 3.438 0.894 -1.567 0.102
C3 -0.524 0.968 1.251 -0.036 -0.068 0.038 8.914 0.673 1.921 0.147
O4 -1.507 1.125 0.747 0.064 -0.032 0.046 -8.581 0.702 -3.765 0.372
C5 0.795 1.439 0.594 -0.014 -0.049 0.010 1.193 -0.039 1.763 -0.001
C6 0.780 1.275 -0.876 0.029 -0.020 0.046 -2.358 1.251 -2.340 0.101
Br7 2.315 2.178 -1.734 -0.011 -0.001 -0.025 -0.064 -0.075 0.293 0.003
C8 0.688 -0.129 -1.351 0.010 -0.005 0.000 -0.630 0.143 0.210 0.004
C9 -0.293 -0.629 -2.164 -0.046 0.043 0.033 1.203 -1.966 -0.817 0.083
C10 -0.041 -2.074 -2.391 0.023 -0.006 -0.006 -1.997 1.072 -0.836 0.024
C11 0.991 -2.587 -1.678 -0.006 -0.037 -0.003 -0.751 1.759 -0.150 0.030
S12 1.740 -1.353 -0.770 -0.037 -0.033 0.008 0.591 0.075 0.397 0.011
H13 -1.965 -0.705 2.591 0.042 -0.050 0.084 0.521 0.723 -0.069 0.010
H14 -1.164 -0.301 4.116 0.001 0.010 0.072 -0.341 1.053 -1.674 0.055
H15 -2.173 0.889 3.233 -0.028 -0.060 -0.011 -0.611 1.255 0.038 0.029
H16 1.623 0.813 0.973 -0.024 -0.137 -0.049 -0.272 0.452 0.152 0.031
H17 1.008 2.502 0.902 0.072 -0.044 0.086 -0.356 -1.030 -0.297 0.003
H18 -0.147 1.824 -1.354 -0.049 -0.006 -0.019 1.830 -0.975 1.036 0.052
H19 -1.025 -0.055 -2.738 0.007 0.035 -0.083 0.249 -0.166 0.526 0.024
H20 -0.714 -2.643 -3.071 -0.025 0.040 -0.058 0.771 0.302 0.699 0.024
H21 1.314 -3.572 -1.618 -0.050 -0.011 0.013 0.555 -1.420 0.035 0.006

Sum of the work: 1.375 eV. Energy above the relaxed shape: 1.326 eV

N[C@@H]1CC[C@@H]1CC(=O)O

atom x y z dx dy dz Fx Fy Fz work
N1 -1.702 -0.491 -0.397 -0.006 0.035 0.027 -0.805 -1.597 -1.147 0.041
C2 -0.885 -0.474 0.808 -0.013 0.010 0.038 0.156 -0.386 -1.384 0.029
C3 -0.921 0.824 1.570 -0.008 -0.006 0.002 0.465 0.674 -0.639 0.005
C4 0.588 0.710 1.756 -0.028 -0.009 0.003 1.365 0.411 0.563 0.020
C5 0.673 -0.267 0.579 0.019 0.010 0.011 -1.228 -0.036 -0.862 0.017
C6 1.000 0.404 -0.760 0.002 0.012 -0.016 0.153 -0.742 0.508 0.008
C7 0.908 -0.542 -1.943 0.038 0.000 -0.030 -1.368 -2.523 2.707 0.067
O8 0.702 -1.769 -1.851 0.018 -0.039 0.002 0.754 2.641 -0.634 0.045
O9 0.984 0.131 -3.049 -0.034 0.026 0.038 0.162 -1.446 -3.526 0.089
H10 -2.716 -0.377 -0.225 -0.048 0.014 -0.048 0.972 0.041 0.256 0.029
H11 -1.633 -1.429 -0.888 -0.014 0.000 -0.013 0.097 1.527 0.849 0.006
H12 -1.035 -1.350 1.426 -0.009 -0.015 -0.016 -0.018 -0.140 0.419 0.002
H13 -1.518 0.877 2.435 0.018 0.015 -0.025 -0.774 0.075 1.057 0.020
H14 -1.185 1.656 0.896 -0.004 -0.003 -0.019 0.112 -0.345 0.228 0.002
H15 0.896 0.227 2.692 0.015 -0.013 -0.002 -0.328 0.068 -0.155 0.003
H16 1.198 1.618 1.673 -0.001 -0.014 0.028 -0.226 -0.089 -0.040 0.000
H17 1.248 -1.177 0.658 -0.017 -0.010 -0.042 0.275 -0.106 0.279 0.008
H18 2.035 0.739 -0.735 0.006 -0.016 -0.006 0.140 0.252 0.035 0.002
H19 0.363 1.263 -0.952 0.000 0.008 -0.013 -0.008 0.044 -0.081 -0.001
H20 0.922 -0.573 -3.795 -0.011 -0.007 -0.019 0.104 1.677 1.571 0.021

Sum of the work: 0.412 eV. Energy above the relaxed shape: 0.419 eV